# Isomers of C6H8FNO2 (calculated, gas phase, 298.15 K, ±0.009 eV)

isomer: ΔH relative to the lowest isomer listed (eV)
- C=C[C@@H](F)N/C=C/C(=O)O: 0.166
- C=C[C@@H](F)N/C=C\C(=O)O: 0.000